# Conformers (calculated, isolated molecules, atoms numbered as in the SMILES, hydrogens last, ±0.1 kcal/mol)

## CP(C)[C@H](Br)Cc1ccc([N+](=O)[O-])cc1

conformer: shape, relative energy (kcal/mol)
1: C1-P2-C4-Br5 -61°; P2-C4-C6-C7 55°; C4-C6-C7-C8 -95°; C9-C10-N11-O12 1°, 0.00
2: C1-P2-C4-Br5 54°; P2-C4-C6-C7 -166°; C4-C6-C7-C8 -104°; C9-C10-N11-O12 -1°, 0.00
3: C1-P2-C4-Br5 50°; P2-C4-C6-C7 -65°; C4-C6-C7-C8 -76°; C9-C10-N11-O12 1°, 0.72
4: C1-P2-C4-Br5 -167°; P2-C4-C6-C7 -175°; C4-C6-C7-C8 -102°; C9-C10-N11-O12 179°, 1.08

## CP(C)C[C@H](Br)c1ccc(Cl)cc1

1: C1-P2-C4-C5 169°; P2-C4-C5-Br6 -173°; C4-C5-C7-C8 -110°, 0.00
2: C1-P2-C4-C5 174°; P2-C4-C5-Br6 -176°; C4-C5-C7-C8 -125°, 1.24
3: C1-P2-C4-C5 -64°; P2-C4-C5-Br6 -170°; C4-C5-C7-C8 -127°, 1.71
4: C1-P2-C4-C5 103°; P2-C4-C5-Br6 -65°; C4-C5-C7-C8 -123°, 1.74
5: C1-P2-C4-C5 -161°; P2-C4-C5-Br6 -57°; C4-C5-C7-C8 -121°, 2.15

## CP(C)C[C@H](Br)c1ccc(N)cc1

1: C1-P2-C4-C5 -89°; P2-C4-C5-Br6 -172°; C4-C5-C7-C8 -112°; C9-C10-N11-H25 -26°, 0.00
2: C1-P2-C4-C5 165°; P2-C4-C5-Br6 -179°; C4-C5-C7-C8 -127°; C9-C10-N11-H25 -157°, 1.40
3: C1-P2-C4-C5 39°; P2-C4-C5-Br6 -169°; C4-C5-C7-C8 -127°; C9-C10-N11-H25 -157°, 1.54
4: C1-P2-C4-C5 38°; P2-C4-C5-Br6 -170°; C4-C5-C7-C8 -128°; C9-C10-N11-H25 157°, 1.66
5: C1-P2-C4-C5 -157°; P2-C4-C5-Br6 -65°; C4-C5-C7-C8 -126°; C9-C10-N11-H25 -26°, 1.85

## CP(C)C[C@H](Br)c1cccs1

1: C1-P2-C4-C5 -90°; P2-C4-C5-Br6 -172°; C4-C5-C7-C8 -110°, 0.00
2: C1-P2-C4-C5 176°; P2-C4-C5-Br6 -175°; C4-C5-C7-C8 -131°, 1.21
3: C1-P2-C4-C5 37°; P2-C4-C5-Br6 -167°; C4-C5-C7-C8 -129°, 1.54
4: C1-P2-C4-C5 -159°; P2-C4-C5-Br6 -65°; C4-C5-C7-C8 -141°, 1.66
5: C1-P2-C4-C5 -61°; P2-C4-C5-Br6 -58°; C4-C5-C7-C8 -137°, 2.19